Calculated conformers (isolated molecules, atoms numbered as in the SMILES, hydrogens last, from a machine-learned potential, ±0.4 kJ/mol)

CCc1ccccc1C(=O)N(CNc1cccc(C#N)c1)[C@@H](O)Cl

conformer: shape | relative energy (kJ/mol)
- 1: C1-C2-C3-C4 87°; C7-C8-C9-O10 -106°; C8-C9-N11-C12 -10°; C9-N11-C12-N13 59°; N11-C12-N13-C14 52°; hydrogen bond O23-H···O10 1.77 Å | 0.0
- 2: C1-C2-C3-C4 105°; C7-C8-C9-O10 116°; C8-C9-N11-C12 173°; C9-N11-C12-N13 -126°; N11-C12-N13-C14 85° | 5.3
- 3: C1-C2-C3-C4 84°; C7-C8-C9-O10 92°; C8-C9-N11-C12 180°; C9-N11-C12-N13 58°; N11-C12-N13-C14 60°; hydrogen bond N13-H···O10 2.19 Å | 6.6
- 4: C1-C2-C3-C4 -111°; C7-C8-C9-O10 -115°; C8-C9-N11-C12 -11°; C9-N11-C12-N13 61°; N11-C12-N13-C14 63°; hydrogen bond O23-H···O10 1.77 Å | 7.1
- 5: C1-C2-C3-C4 83°; C7-C8-C9-O10 -122°; C8-C9-N11-C12 -170°; C9-N11-C12-N13 54°; N11-C12-N13-C14 59°; hydrogen bond N13-H···O10 2.20 Å | 7.7

CCc1ncc(S)cn1

- 1: C1-C2-C3-N4 88°; C5-C6-S7-H16 97° | 0.0
- 2: C1-C2-C3-N4 -88°; C5-C6-S7-H16 33° | 0.2